**Effects of one substituent (calculated, isolated molecules, 298.15 K, from a machine-learned potential, ±0.5 kcal/mol)**

Bond dissociation enthalpy

substituent,molecule,product,bond dissociation enthalpy (kcal/mol)
dimethylamino,COc1ccc(C(N)(O)CN(C)C)cc1,COc1ccc([C](N)O)cc1 + [CH2]N(C)C,69.8
silyl,COc1ccc(C(N)(O)C[SiH3])cc1,COc1ccc([C](N)O)cc1 + [CH2][SiH3],73.6
cyclobutyl,COc1ccc(C(N)(O)CC2CCC2)cc1,COc1ccc([C](N)O)cc1 + [CH2]C1CCC1,75.4
chloromethyl,COc1ccc(C(N)(O)CCCl)cc1,COc1ccc([C](N)O)cc1 + [CH2]CCl,76.0
H,COc1ccc(C(C)(N)O)cc1,COc1ccc([C](N)O)cc1 + [CH3],76.5
carbamoyl,COc1ccc(C(N)(O)CC(N)=O)cc1,COc1ccc([C](N)O)cc1 + [CH2]C(N)=O,76.6

substituent,molecule,product,bond dissociation enthalpy (kcal/mol)
ethynyl,C#CCC(=O)c1cccc(C)c1,C#C[CH2] + Cc1cccc([C]=O)c1,71.3
phenyl,Cc1cccc(C(=O)Cc2ccccc2)c1,Cc1cccc([C]=O)c1 + [CH2]c1ccccc1,71.6
methoxy,COCC(=O)c1cccc(C)c1,[CH2]OC + Cc1cccc([C]=O)c1,78.2
methoxycarbonyl,COC(=O)CC(=O)c1cccc(C)c1,[CH2]C(=O)OC + Cc1cccc([C]=O)c1,78.7
carboxy,Cc1cccc(C(=O)CC(=O)O)c1,Cc1cccc([C]=O)c1 + [CH2]C(=O)O,78.8
chloro,Cc1cccc(C(=O)CCl)c1,Cc1cccc([C]=O)c1 + [CH2]Cl,79.3
acetamido,CC(=O)NCC(=O)c1cccc(C)c1,[CH2]NC(C)=O + Cc1cccc([C]=O)c1,79.5
trifluoromethyl,Cc1cccc(C(=O)CC(F)(F)F)c1,Cc1cccc([C]=O)c1 + [CH2]C(F)(F)F,83.3
ethyl,CCCC(=O)c1cccc(C)c1,[CH2]CC + Cc1cccc([C]=O)c1,84.2
benzyl,Cc1cccc(C(=O)CCc2ccccc2)c1,Cc1cccc([C]=O)c1 + [CH2]Cc1ccccc1,85.1
methylsulfonyl,Cc1cccc(C(=O)CS(C)(=O)=O)c1,Cc1cccc([C]=O)c1 + [CH2]S(C)(=O)=O,85.7
hydroxymethyl,Cc1cccc(C(=O)CCO)c1,Cc1cccc([C]=O)c1 + [CH2]CO,86.7

Deprotonation enthalpy

substituent,molecule,product,deprotonation enthalpy (kcal/mol)
cyano,CC(=O)CCC(=O)C#N,CC(=O)C[CH-]C(=O)C#N,334.2
dimethylphosphino,CC(=O)CCC(=O)P(C)C,CC(=O)C[CH-]C(=O)P(C)C,348.6
fluoromethyl,CC(=O)CCC(=O)CF,CC(=O)C[CH-]C(=O)CF,350.3
phenyl,CC(=O)CCC(=O)c1ccccc1,CC(=O)C[CH-]C(=O)c1ccccc1,351.6
acetoxy,CC(=O)CCC(=O)OC(C)=O,CC(=O)C[CH-]C(=O)OC(C)=O,352.1
H,CC(=O)CCC=O,CC(=O)C[CH-]C=O,354.4
2-hydroxyethyl,CC(=O)CCC(=O)CCO,CC(=O)C[CH-]C(=O)CCO,354.4
ethyl,CCC(=O)CCC(C)=O,CCC(=O)[CH-]CC(C)=O,356.9
methoxy,COC(=O)CCC(C)=O,COC(=O)[CH-]CC(C)=O,362.6
amino,CC(=O)CCC(N)=O,CC(=O)C[CH-]C(N)=O,365.3
dimethylamino,CC(=O)CCC(=O)N(C)C,CC(=O)C[CH-]C(=O)N(C)C,365.6
hydroxy,CC(=O)CCC(=O)O,CC(=O)C[CH-]C(=O)O,366.7